Bonds broken and formed, computed (isolated molecules, 298.15 K, bond dissociation enthalpies in kJ/mol, ±2 kJ/mol)

O=C(O)CC=NCO + N → NN=CCC(=O)O + CO
Broken: N-C in O=C(O)CC=NCO 319.0, N-H in N 448.6
Formed: N-N in NN=CCC(=O)O 264.8, C-H in CO 401.6
ΔH = 767.6 - 666.4 = 101.2 kJ/mol